Conformers (computed, isolated molecules, atoms numbered as in the SMILES, hydrogens last, ±0.004 eV)

CC(=O)NC[C@@H](CO)c1ccc(C#N)cc1:

conformer,shape,ΔE (eV)
1,C1-C2-N4-C5 176°; C2-N4-C5-C6 -69°; N4-C5-C6-C7 176°; C5-C6-C7-O8 54°; C6-C7-O8-H26 -179°,0.000
2,C1-C2-N4-C5 -177°; C2-N4-C5-C6 75°; N4-C5-C6-C7 52°; C5-C6-C7-O8 46°; C6-C7-O8-H26 173°,0.003
3,C1-C2-N4-C5 176°; C2-N4-C5-C6 -71°; N4-C5-C6-C7 174°; C5-C6-C7-O8 -57°; C6-C7-O8-H26 -57°,0.021
4,C1-C2-N4-C5 177°; C2-N4-C5-C6 -72°; N4-C5-C6-C7 177°; C5-C6-C7-O8 -57°; C6-C7-O8-H26 -60°,0.021
5,C1-C2-N4-C5 179°; C2-N4-C5-C6 95°; N4-C5-C6-C7 -67°; C5-C6-C7-O8 -177°; C6-C7-O8-H26 178°,0.059

C=CCc1cccnc1CC(=O)O:

conformer,shape,ΔE (eV)
1,C1-C2-C3-C4 -2°; C2-C3-C4-C5 104°; N8-C9-C10-C11 -52°; C9-C10-C11-O12 -141°; C10-C11-O13-H24 -7°; hydrogen bond O13-H···N8 1.80 Å,0.000
2,C1-C2-C3-C4 -3°; C2-C3-C4-C5 97°; N8-C9-C10-C11 -17°; C9-C10-C11-O12 -166°; C10-C11-O13-H24 -4°; hydrogen bond O13-H···N8 1.70 Å,0.006
3,C1-C2-C3-C4 124°; C2-C3-C4-C5 102°; N8-C9-C10-C11 50°; C9-C10-C11-O12 140°; C10-C11-O13-H24 8°; hydrogen bond O13-H···N8 1.79 Å,0.012
4,C1-C2-C3-C4 124°; C2-C3-C4-C5 103°; N8-C9-C10-C11 -49°; C9-C10-C11-O12 -143°; C10-C11-O13-H24 -8°; hydrogen bond O13-H···N8 1.79 Å,0.018
5,C1-C2-C3-C4 -2°; C2-C3-C4-C5 99°; N8-C9-C10-C11 99°; C9-C10-C11-O12 22°; C10-C11-O13-H24 -178°,0.037

C=CP(=O)(OC)OC:

conformer,shape,ΔE (eV)
1,C1-C2-P3-O4 4°; C2-P3-O5-C6 87°; C2-P3-O7-C8 -176°,0.000
2,C1-C2-P3-O4 0°; C2-P3-O5-C6 -81°; C2-P3-O7-C8 81°,0.039
3,C1-C2-P3-O4 134°; C2-P3-O5-C6 92°; C2-P3-O7-C8 -171°,0.053
4,C1-C2-P3-O4 -135°; C2-P3-O5-C6 -91°; C2-P3-O7-C8 -64°,0.112
5,C1-C2-P3-O4 -178°; C2-P3-O5-C6 -77°; C2-P3-O7-C8 77°,0.135

CC[C@@]1(Cc2cccc(COc3ccnnn3)c2)CCO[C@@H]1CO:

conformer,shape,ΔE (eV)
1,C1-C2-C3-C4 59°; C2-C3-C4-C5 49°; C3-C4-C5-C6 -115°; C8-C9-C10-O11 68°; C9-C10-O11-C12 74°; hydrogen bond O24-H···O21 2.17 Å,0.000
2,C1-C2-C3-C4 180°; C2-C3-C4-C5 61°; C3-C4-C5-C6 86°; C8-C9-C10-O11 108°; C9-C10-O11-C12 -78°,0.135
3,C1-C2-C3-C4 -89°; C2-C3-C4-C5 62°; C3-C4-C5-C6 87°; C8-C9-C10-O11 -118°; C9-C10-O11-C12 74°,0.180
4,C1-C2-C3-C4 -87°; C2-C3-C4-C5 59°; C3-C4-C5-C6 84°; C8-C9-C10-O11 77°; C9-C10-O11-C12 -178°; hydrogen bond O24-H···O21 2.18 Å,0.193
5,C1-C2-C3-C4 178°; C2-C3-C4-C5 57°; C3-C4-C5-C6 84°; C8-C9-C10-O11 -91°; C9-C10-O11-C12 -180°,0.209